## Computed acidities (isolated molecules, 298.15 K, machine-learned potential, ±0.02 eV)

### COC(=O)CC(=O)Nc1cccnn1

ion formed,atom,deprotonation enthalpy (eV)
COC(=O)[CH-]C(=O)Nc1cccnn1,C,14.452
COC(=O)CC(=O)[N-]c1cccnn1,N,14.803

### C#CCNC(=O)C(CBr)[N+](=O)[O-]

ion formed,atom,deprotonation enthalpy (eV)
C#CCNC(=O)[C-](CBr)[N+](=O)[O-],C,13.879
C#CC[N-]C(=O)C(CBr)[N+](=O)[O-],N,14.462
[C-]#CCNC(=O)C(CBr)[N+](=O)[O-],C,15.771